Calculated isomers (gas phase, 298.15 K)

C8H9F3O3 (±0.01 eV):

isomer                                ΔH relative to the lowest isomer listed (eV)
CC(=O)C[C@@H]1COC(=O)[C@@H]1C(F)(F)F  0.039
CC(=O)C[C@@H]1COC(=O)[C@H]1C(F)(F)F   0.000

C13H11NOS (±0.03 eV):

isomer                           ΔH relative to the lowest isomer listed (eV)
O=C[C@@H](/C=C/c1ccncc1)c1cccs1  1.554
COc1ccc(-c2ccc(CC#N)s2)cc1       1.105
N#Cc1ccc([C@@H](O)Cc2cccs2)cc1   0.716
CC(=O)c1cc(S)cc(-c2ccccc2)n1     0.131
CCOc1ccc2c(ccc3ncsc32)c1         0.000